## Calculated isomers (isolated molecules, 298.15 K)

### C9H18O3SSi (±0.2 kcal/mol)

isomer,relative enthalpy (kcal/mol)
C=C[C@H](O/C=C/S(C)(=O)=O)[Si](C)(C)C,0.0
C=C[C@H](O/C=C\S(C)(=O)=O)[Si](C)(C)C,1.5

### C9H13NOS (±0.5 kcal/mol)

isomer,relative enthalpy (kcal/mol)
CSCOc1cccc(CN)c1,1.0
COc1ccc(CSCN)cc1,0.0
C[S@](=O)C[C@@H](N)c1ccccc1,3.5
N[C@](O)(CC1CC1)c1cccs1,7.5
C#C[C@H]1C[C@@H](S)CC[C@@H]1C(N)=O,5.9

### C8H8N4O4 (±0.7 kcal/mol)

isomer,relative enthalpy (kcal/mol)
O=C(O)c1nnoc1OCNc1ccc[nH]1,0.0
O=C[C@H]1c2ncnnc2C[C@]1(NO)C(=O)O,11.7

### C13H18N2OS (±0.3 kcal/mol)

isomer,relative enthalpy (kcal/mol)
CO[C@H]1CCC[C@H](/C=C\c2ccncn2)CS1,3.8
CO[C@H]1CCC[C@@H](/C=C/c2ccncn2)CS1,0.0
CO[C@H]1CCC[C@@H](/C=C\c2ccncn2)CS1,3.4
CO[C@H]1CCC[C@H](/C=C/c2ccncn2)CS1,2.1

### C5H8F3NO2 (±0.2 kcal/mol)

isomer,relative enthalpy (kcal/mol)
NCCO/C=C/OC(F)(F)F,0.0
NCCO/C=C\OC(F)(F)F,0.1

### C4H5N3O3S2 (±0.2 kcal/mol)

isomer,relative enthalpy (kcal/mol)
NS(=O)(=O)c1csc(/C=N/O)n1,0.1
NS(=O)(=O)c1csc(/C=N\O)n1,0.0